**Reaction enthalpies from bond strengths (computed, isolated molecules, 298.15 K, bond dissociation enthalpies in kJ/mol, from a machine-learned potential, ±2 kJ/mol)**

NCOCC1CO1 + O → NO + COCC1CO1: ΔH 199.5 kJ/mol
  broken: N-C in NCOCC1CO1 372.5, O-H in O 496.4
  formed: N-O in NO 265.9, C-H in COCC1CO1 403.5

O=[N+]([O-])c1ncc(C2CC2)cn1 + O → OC1CC1 + O=[N+]([O-])c1ncccn1: ΔH 70.8 kJ/mol
  broken: C-C in O=[N+]([O-])c1ncc(C2CC2)cn1 488.3, O-H in O 496.4
  formed: C-O in OC1CC1 429.6, C-H in O=[N+]([O-])c1ncccn1 484.3